## Proton affinities, computed (isolated molecules, 298.15 K, from a machine-learned potential, ±0.02 eV)

### CC(=O)OC(=O)CCC(=O)O

ion formed	atom	proton affinity (eV)
CC(=O)OC(=[OH+])CCC(=O)O	O	8.969
CC(=[OH+])OC(=O)CCC(=O)O	O	8.918

### CC(=O)OC(=O)CCO

ion formed	atom	proton affinity (eV)
CC(=O)OC(=[OH+])CCO	O	8.883
CC(=[OH+])OC(=O)CCO	O	8.776

### CC(=O)OC(=O)CF

ion formed	atom	proton affinity (eV)
CC(=[OH+])OC(=O)CF	O	8.282
CC(=O)OC(=[OH+])CF	O	8.274

### CC(=O)OC(=O)CN(C)C

ion formed	atom	proton affinity (eV)
CC(=O)OC(=O)C[NH+](C)C	N	9.779

### CC(=O)OC(=O)CS(C)(=O)=O

ion formed	atom	proton affinity (eV)
CC(=[OH+])OC(=O)CS(C)(=O)=O	O	8.567
CC(=O)OC(=[OH+])CS(C)(=O)=O	O	8.542
CC(=O)OC(=O)CS(C)(=O)=[OH+]	O	8.534

### CC(=O)OC(=O)Cc1ccc(C(F)(F)F)cc1

ion formed	atom	proton affinity (eV)
CC(=O)OC(=[OH+])Cc1ccc(C(F)(F)F)cc1	O	8.572
CC(=[OH+])OC(=O)Cc1ccc(C(F)(F)F)cc1	O	8.559

### CC(=O)OC(=O)Cc1cccs1

ion formed	atom	proton affinity (eV)
CC(=O)OC(=[OH+])Cc1cccs1	O	8.683
CC(=[OH+])OC(=O)Cc1cccs1	O	8.662

### acetic anhydride (CC(=O)OC(C)=O)

ion formed	atom	proton affinity (eV)
CC(=O)OC(C)=[OH+]	O	8.637

### CC(=O)OCC(=O)C(C)=O

ion formed	atom	proton affinity (eV)
CC(=O)C(=O)COC(C)=[OH+]	O	8.586

### CC(=O)OCC(=O)CC#N

ion formed	atom	proton affinity (eV)
CC(=[OH+])OCC(=O)CC#N	O	8.348
CC(=O)OCC(=O)CC#[NH+]	N	8.256
CC(=O)[OH+]CC(=O)CC#N	O	7.759

### CC(=O)OCC(=O)CCl

ion formed	atom	proton affinity (eV)
CC(=[OH+])OCC(=O)CCl	O	8.548
CC(=O)[OH+]CC(=O)CCl	O	7.949

### CC(=O)OCC(=O)CF

ion formed	atom	proton affinity (eV)
CC(=[OH+])OCC(=O)CF	O	8.536
CC(=O)[OH+]CC(=O)CF	O	7.922